Distorted molecules: calculated positions (Å) and forces (eV/Å, ±0.009); atoms in the order of the SMILES, hydrogens last

## N#Cc1ccc(/C=N/OC(=O)CC2CC2)cc1

Energy above the relaxed shape: 0.55 eV

Positions:
N1 1.83 4.42 6.23
C2 1.65 3.90 5.21
C3 1.41 3.20 4.00
C4 2.13 3.58 2.85
C5 1.87 2.89 1.64
C6 0.95 1.90 1.61
C7 0.71 1.20 0.32
N8 -0.19 0.36 0.19
O9 -0.22 -0.15 -1.09
C10 -1.17 -1.20 -1.31
O11 -1.77 -1.66 -0.42
C12 -1.13 -1.54 -2.73
C13 -1.78 -2.90 -2.97
C14 -1.41 -3.67 -4.19
C15 -0.98 -4.14 -2.83
C16 0.18 1.61 2.69
C17 0.46 2.21 3.90
H18 2.89 4.32 2.91
H19 2.49 3.15 0.74
H20 1.35 1.52 -0.57
H21 -1.61 -0.77 -3.28
H22 -0.12 -1.56 -3.13
H23 -2.79 -2.99 -2.64
H24 -2.19 -4.26 -4.71
H25 -0.67 -3.22 -4.84
H26 0.09 -4.03 -2.63
H27 -1.43 -5.03 -2.43
H28 -0.54 0.78 2.65
H29 -0.14 1.95 4.80

Forces:
N1 0.07 0.24 0.22
C2 -0.03 -0.19 0.40
C3 0.86 0.71 -1.45
C4 -0.44 -0.89 -0.27
C5 2.23 1.87 0.31
C6 -1.06 -0.95 -2.26
C7 3.23 2.92 -0.99
N8 -2.40 -2.39 0.38
O9 -0.21 -0.28 -1.12
C10 2.20 1.98 0.45
O11 -1.40 -1.02 1.22
C12 0.05 -1.96 -0.57
C13 0.28 0.79 0.12
C14 -0.87 -0.64 -0.70
C15 1.44 0.19 -0.24
C16 -0.42 -1.25 1.54
C17 -1.64 -0.45 1.44
H18 0.10 0.27 -0.04
H19 -0.75 -0.29 0.88
H20 -0.77 -0.57 1.23
H21 -0.78 0.92 -0.60
H22 0.25 0.03 0.28
H23 -0.68 0.11 0.15
H24 0.57 0.54 0.36
H25 0.12 -0.10 -0.02
H26 -0.51 -0.08 0.12
H27 -0.22 -0.21 0.16
H28 0.18 0.54 -0.12
H29 0.59 0.16 -0.87

## C=CO[C@@H](/C=C/C1CC1)c1ccc(C#N)cc1

Energy above the relaxed shape: 7.04 eV

Positions:
C1 0.35 -0.53 -3.65
C2 0.23 -1.49 -2.91
O3 -0.05 -1.69 -1.67
C4 -0.58 -0.46 -1.14
C5 -1.50 -0.81 0.19
C6 -1.10 -0.32 1.34
C7 -1.97 -0.85 2.43
C8 -1.57 -1.97 3.42
C9 -2.75 -1.91 2.49
C10 0.52 0.65 -0.80
C11 0.06 2.00 -0.79
C12 1.11 2.88 -0.50
C13 2.49 2.52 -0.21
C14 3.50 3.37 0.30
N15 4.32 4.29 0.65
C16 2.81 1.04 -0.17
C17 1.71 0.21 -0.44
H18 0.07 0.60 -3.46
H19 0.79 -0.62 -4.87
H20 0.61 -2.54 -3.32
H21 -1.25 0.07 -1.90
H22 -2.26 -1.63 -0.23
H23 -0.39 0.50 1.42
H24 -2.45 -0.07 3.18
H25 -0.52 -2.37 2.97
H26 -1.58 -1.83 4.56
H27 -3.75 -2.14 3.09
H28 -2.68 -2.76 1.66
H29 -0.73 2.32 -1.28
H30 1.04 3.94 -0.61
H31 3.73 0.75 0.23
H32 1.96 -0.97 -0.32

Forces:
C1 1.13 9.24 -8.54
C2 2.63 -9.93 -0.43
O3 -2.07 1.91 3.60
C4 -1.45 2.06 2.12
C5 1.81 -1.34 -6.04
C6 -2.48 -1.12 0.74
C7 2.06 8.46 4.66
C8 4.22 -0.24 -0.20
C9 -5.31 -10.15 -0.19
C10 -5.69 -0.94 -1.17
C11 7.21 -2.13 1.56
C12 1.99 0.87 0.00
C13 -0.80 -4.34 0.64
C14 5.10 7.21 1.61
N15 -5.66 -6.67 -2.23
C16 -3.32 4.24 -0.14
C17 5.20 -3.86 1.37
H18 0.64 -2.46 -0.09
H19 -1.52 -0.10 4.02
H20 -0.87 2.17 0.61
H21 0.72 -1.23 0.84
H22 1.54 2.00 2.06
H23 -0.08 -0.52 0.38
H24 1.21 -0.55 -1.95
H25 -2.81 0.24 1.36
H26 -0.31 -0.12 -2.28
H27 1.92 1.50 -1.74
H28 -0.16 1.84 1.47
H29 -4.21 1.32 -1.75
H30 -0.74 0.39 0.14
H31 1.20 -0.65 0.14
H32 -1.07 2.92 -0.56

## C#CCCCCBr

Energy above the relaxed shape: 0.70 eV

Positions:
C1 2.47 -0.31 -1.36
C2 1.39 -0.77 -0.93
C3 0.20 -1.32 -0.23
C4 -0.09 -0.62 0.99
C5 -0.30 0.87 0.83
C6 -1.29 1.19 -0.30
Br7 -3.00 0.47 -0.04
H8 3.36 0.06 -1.80
H9 0.42 -2.47 -0.06
H10 -0.52 -1.43 -0.98
H11 0.68 -0.83 1.79
H12 -0.95 -1.12 1.44
H13 -0.62 1.33 1.71
H14 0.65 1.39 0.58
H15 -1.44 2.27 -0.41
H16 -0.93 0.89 -1.24

Forces:
C1 -3.48 -1.40 1.21
C2 3.60 1.15 -1.01
C3 3.29 -3.39 -1.47
C4 -0.51 -0.13 3.12
C5 0.35 0.17 -1.89
C6 1.06 1.36 0.78
Br7 -1.09 -0.57 0.19
H8 -0.07 0.00 0.03
H9 -0.14 2.13 0.08
H10 -1.86 0.49 -0.78
H11 -0.25 0.40 -1.00
H12 -0.26 0.49 -0.13
H13 -0.73 0.51 1.63
H14 -0.31 -0.48 -0.12
H15 0.05 -0.04 0.31
H16 0.36 -0.68 -0.95